Enthalpies of homolysis (computed, isolated molecules, 298.15 K, from a machine-learned potential, ±2 kJ/mol):

**CCC[SiH3]**

bond: radicals formed; enthalpy of homolysis (kJ/mol)
C-Si: [CH2]CC + [SiH3]; 358
C-C: [CH2]C + [CH2][SiH3]; 359
C-C: [CH3] + [CH2]C[SiH3]; 364
Si-H: CCC[SiH2] + [H]; 387
C-H: C[CH]C[SiH3] + [H]; 404
C-H: CC[CH][SiH3] + [H]; 409
C-H: [CH2]CC[SiH3] + [H]; 425

**C=C(COC=CCO)c1ccc(C#N)cc1**

C-O: [CH2]C(=C)c1ccc(C#N)cc1 + [O]C=CCO; 210
C-O: [CH2]C=COCC(=C)c1ccc(C#N)cc1 + [OH]; 331
C-H: C=C(COC=C[CH]O)c1ccc(C#N)cc1 + [H]; 346
C-H: C=C([CH]OC=CCO)c1ccc(C#N)cc1 + [H]; 351
C-C: C=[C]c1ccc(C#N)cc1 + [CH2]OC=CCO; 377
C-C: [CH]=COCC(=C)c1ccc(C#N)cc1 + [CH2]O; 421
C-O: C=C(C[O])c1ccc(C#N)cc1 + [CH]=CCO; 426
O-H: C=C(COC=CC[O])c1ccc(C#N)cc1 + [H]; 444
C-H: C=C(CO[C]=CCO)c1ccc(C#N)cc1 + [H]; 452
C-H: C=C(COC=[C]CO)c1ccc(C#N)cc1 + [H]; 464
C-H: [CH]=C(COC=CCO)c1ccc(C#N)cc1 + [H]; 469
C-H: C=C(COC=CCO)c1[c]cc(C#N)cc1 + [H]; 471
C-H: C=C(COC=CCO)c1c[c]c(C#N)cc1 + [H]; 480
C-C: C=[C]COC=CCO + N#Cc1cc[c]cc1; 481
C-C: C=C(COC=CCO)c1cc[c]cc1 + [C]#N; 558

**CCCCc1cccc(Br)c1**

C-C: [CH2]CC + [CH2]c1cccc(Br)c1; 324
C-Br: CCCCc1c[c]ccc1 + [Br]; 344
C-H: CCC[CH]c1cccc(Br)c1 + [H]; 368
C-C: [CH2]C + [CH2]Cc1cccc(Br)c1; 373
C-C: [CH3] + [CH2]CCc1cccc(Br)c1; 375
C-H: C[CH]CCc1cccc(Br)c1 + [H]; 413
C-H: CC[CH]Cc1cccc(Br)c1 + [H]; 416
C-H: [CH2]CCCc1cccc(Br)c1 + [H]; 423
C-C: [CH2]CCC + Brc1c[c]ccc1; 432
C-H: CCCCc1c[c]cc(Br)c1 + [H]; 471
C-H: CCCCc1[c]ccc(Br)c1 + [H]; 473
C-H: CCCCc1[c]c(Br)ccc1 + [H]; 476
C-H: CCCCc1cc[c]c(Br)c1 + [H]; 478

**CC(CO)S(C)=O**

C-S: CC(CO)[S]=O + [CH3]; 233
C-S: C[CH]CO + C[S]=O; 235
C-C: C[CH]S(C)=O + [CH2]O; 365
C-C: [CH3] + CS(=O)[CH]CO; 373
C-H: CC([CH]O)S(C)=O + [H]; 383
C-O: [CH2]C(C)S(C)=O + [OH]; 401
C-H: C[C](CO)S(C)=O + [H]; 409
C-H: [CH2]C(CO)S(C)=O + [H]; 419
C-H: [CH2]S(=O)C(C)CO + [H]; 424
O-H: CC(C[O])S(C)=O + [H]; 450

**C=CCC(=O)C=C**

C-C: [CH2]C=C + C=C[C]=O; 286
C-H: C=C[CH]C(=O)C=C + [H]; 338
C-C: [CH]=C + [CH2]C(=O)C=C; 395
C-C: C=CC[C]=O + [CH]=C; 397
C-H: C=[C]CC(=O)C=C + [H]; 452
C-H: C=[C]C(=O)CC=C + [H]; 454
C-H: [CH]=CC(=O)CC=C + [H]; 462
C-H: [CH]=CCC(=O)C=C + [H]; 465

**CC(C)(C)C1CC(=O)N(C#N)C1**

C-C: C[C](C)C + N#CN1C[CH]CC1=O; 354
C-C: [CH3] + C[C](C)C1CC(=O)N(C#N)C1; 364
C-H: CC(C)(C)C1[CH]C(=O)N(C#N)C1 + [H]; 394
C-H: CC(C)(C)C1[CH]N(C#N)C(=O)C1 + [H]; 398
C-H: CC(C)(C)[C]1CC(=O)N(C#N)C1 + [H]; 402
C-H: [CH2]C(C)(C)C1CC(=O)N(C#N)C1 + [H]; 427
C-N: CC(C)(C)C1C[N]C(=O)C1 + [C]#N; 489

**NC(=O)CC(=O)N=CC(=O)O**

C-C: [CH2]C(N)=O + O=[C]N=CC(=O)O; 244
C-N: NC(=O)C[C]=O + [N]=CC(=O)O; 326
C-C: N[C]=O + [CH2]C(=O)N=CC(=O)O; 343
C-C: [CH]=NC(=O)CC(N)=O + O=[C]O; 372
C-H: NC(=O)[CH]C(=O)N=CC(=O)O + [H]; 386
C-O: NC(=O)CC(=O)N=C[C]=O + [OH]; 424
C-N: [NH2] + O=[C]CC(=O)N=CC(=O)O; 425
C-H: NC(=O)CC(=O)N=[C]C(=O)O + [H]; 425
O-H: NC(=O)CC(=O)N=CC([O])=O + [H]; 471
N-H: [NH]C(=O)CC(=O)N=CC(=O)O + [H]; 479

**C#CC=CC=C**

C-H: C#CC=C[C]=C + [H]; 408
C-H: C#C[C]=CC=C + [H]; 428
C-H: C#CC=[C]C=C + [H]; 439
C-H: [CH]=CC=CC#C + [H]; 467
C-C: [CH]=CC#C + [CH]=C; 497
C-H: [C]#CC=CC=C + [H]; 537
C-C: [C]#C + [CH]=CC=C; 584